# Vibrations (calculated, isolated molecules, harmonic)

## Cc1c[nH]c2c1CCC2, C8H11N

Harmonic vibrations (cm^-1): 119, 138, 166, 220, 224, 301, 421, 473, 561, 598, 626, 658, 716, 737, 777, 850, 908, 910, 1001, 1007, 1045, 1060, 1069, 1098, 1159, 1189, 1212, 1230, 1262, 1299, 1313, 1339, 1369, 1419, 1448, 1489, 1492, 1499, 1504, 1518, 1538, 1563, 1635, 3022, 3023, 3031, 3058, 3073, 3076, 3090, 3113, 3115, 3253, 3696
Zero-point energy: 459 kJ/mol
Entropy at 298.15 K (vibrations below 60 cm^-1 counted as 60): 368.7 J/(mol K)
Rotational constants (GHz): 2.973, 1.511, 1.031

## Cc1c[nH]cc1NC(=O)[C@H]1C[C@H]([Si](C)(C)C)[C@@H]1C(=O)NCCO, C16H27N3O3Si

Harmonic vibrations (cm^-1): 16, 20, 33, 47, 49, 68, 76, 92, 97, 104, 126, 130, 141, 151, 158, 161, 169, 177, 191, 211, 220, 225, 232, 240, 255, 269, 291, 327, 351, 378, 408, 429, 453, 462, 510, 541, 562, 569, 574, 632, 634, 651, 654, 659, 686, 687, 697, 707, 729, 742, 752, 757, 776, 789, 802, 843, 863, 866, 867, 873, 892, 912, 924, 950, 970, 999, 1007, 1021, 1042, 1065, 1066, 1084, 1097, 1117, 1127, 1129, 1137, 1181, 1201, 1226, 1230, 1241, 1258, 1264, 1267, 1272, 1280, 1283, 1290, 1292, 1296, 1353, 1359, 1385, 1405, 1408, 1418, 1427, 1439, 1455, 1462, 1466, 1467, 1475, 1476, 1485, 1486, 1496, 1503, 1507, 1511, 1549, 1570, 1616, 1644, 1692, 1738, 3019, 3021, 3022, 3023, 3027, 3035, 3042, 3051, 3062, 3073, 3076, 3093, 3096, 3097, 3098, 3102, 3104, 3124, 3136, 3137, 3148, 3267, 3313, 3592, 3633, 3703, 3720
Zero-point energy: 1106 kJ/mol
Entropy at 298.15 K (vibrations below 60 cm^-1 counted as 60): 732.8 J/(mol K)
Rotational constants (GHz): 0.314, 0.145, 0.106